## Calculated conformers of OC(O)(CBr)OC(F)(F)F (gas phase, atoms numbered as in the SMILES, hydrogens last, ±0.4 kJ/mol)

| conformer | shape | ΔE (kJ/mol) |
| --- | --- | --- |
| 1 | H11-O1-C2-O3 45°; O1-C2-O3-H12 173°; O1-C2-C4-Br5 -173°; O1-C2-O6-C7 81°; C2-O6-C7-F8 -163° | 0.0 |
| 2 | H11-O1-C2-O3 -179°; O1-C2-O3-H12 -43°; O1-C2-C4-Br5 58°; O1-C2-O6-C7 153°; C2-O6-C7-F8 48° | 4.6 |
| 3 | H11-O1-C2-O3 47°; O1-C2-O3-H12 66°; O1-C2-C4-Br5 -69°; O1-C2-O6-C7 78°; C2-O6-C7-F8 -41° | 5.8 |
| 4 | H11-O1-C2-O3 46°; O1-C2-O3-H12 177°; O1-C2-C4-Br5 -173°; O1-C2-O6-C7 -68°; C2-O6-C7-F8 45° | 8.4 |
| 5 | H11-O1-C2-O3 47°; O1-C2-O3-H12 73°; O1-C2-C4-Br5 -69°; O1-C2-O6-C7 -165°; C2-O6-C7-F8 -41° | 12.1 |